Isomers (computed, isolated molecules, 298.15 K)

C6H14N2O2S (±0.02 eV):

| isomer | relative enthalpy (eV) |
| --- | --- |
| C[C@H]1C[C@@H](S(N)(=O)=O)CCN1 | 0.000 |
| NC[C@H]1CC[C@@H](S(N)(=O)=O)C1 | 0.082 |
| CS(=O)(=O)[C@H]1CC[C@H](NN)C1 | 1.306 |
| CCO[C@H]1N[C@@H](OC)[C@]1(N)S | 1.709 |

C8H18O2 (±0.02 eV):

| isomer | relative enthalpy (eV) |
| --- | --- |
| CCC(O)(O)CC(C)(C)C | 0.000 |
| CC(C)(C)C[C@H](O)CCO | 0.417 |
| CCC[C@](O)(OC)C(C)C | 0.513 |
| CC(C)(C)CC(CO)CO | 0.548 |
| CC[C@](O)(OC)C(C)(C)C | 0.555 |
| COCC[C@H](O)C(C)(C)C | 0.777 |
| CCOCOCC(C)(C)C | 0.874 |
| CCCOCOCC(C)C | 0.985 |
| CCCC(CC)(OC)OC | 0.995 |
| COCC[C@H](CO)C(C)C | 1.020 |
| COC(CC(C)(C)C)OC | 1.059 |
| C[C@H](CCC(C)(C)C)OO | 2.778 |

C5H10OSi (±0.007 eV):

| isomer | relative enthalpy (eV) |
| --- | --- |
| C=COC/C=C/[SiH3] | 0.000 |
| C=COC/C=C\[SiH3] | 0.047 |

C5H8N2O2 (±0.008 eV):

| isomer | relative enthalpy (eV) |
| --- | --- |
| C=C(C)C/N=C/[N+](=O)[O-] | 0.000 |
| C=C(C)C/N=C\[N+](=O)[O-] | 0.057 |

C17H31BN2O3S (±0.015 eV):

| isomer | relative enthalpy (eV) |
| --- | --- |
| CS[C@H]1[C@H]2[C@@H](CN[C@@H]3CCC[C@@H]3C)CO[C@H]2N[C@H]2CC[C@@]12B(O)O | 0.000 |
| CS[C@H]1[C@H]2[C@@H](CN[C@H]3CCC[C@H]3C)CO[C@H]2N[C@@H]2CC[C@@]21B(O)O | 0.100 |

C11H11F (±0.01 eV):

| isomer | relative enthalpy (eV) |
| --- | --- |
| C=Cc1cccc(/C=C/CF)c1 | 0.000 |
| C=Cc1cccc(/C=C\CF)c1 | 0.065 |